Enthalpies of isomers (calculated, isolated molecules, 298.15 K)

C12H20OS (±1 kJ/mol):

isomer	relative enthalpy (kJ/mol)
C1CCC[C@H]2[C@H](CC1)C[C@@H]1SCO[C@H]21	0.0
C1CCC[C@H]2[C@@H](CC1)C[C@H]1SCO[C@@H]21	19.6
C1CCC[C@H]2[C@H](CC1)C[C@H]1SCO[C@H]21	34.3
C1CCC[C@H]2[C@H](CC1)C[C@@H]1SCO[C@@H]21	41.4

C8H13NO4 (±1 kJ/mol):

isomer	relative enthalpy (kJ/mol)
CO/C(C[C@H]1CO1)=N/COC(C)=O	0.0
CO/C(C[C@H]1CO1)=N\COC(C)=O	15.7

C10H11NO2 (±2 kJ/mol):

isomer	relative enthalpy (kJ/mol)
NC(=O)CC(=O)Cc1ccccc1	0.0
CC(=O)/C=C(\O)c1ccc(N)cc1	29.1
Nc1ccc(CC(=O)/C=C\O)cc1	66.6
Cc1ccc(/C=N/C(=O)CO)cc1	83.5
C=NC(=O)Cc1ccc(OC)cc1	158.1
C#CCN(C)C(=O)Cc1ccco1	293.1

C15H27N5O2S (±4 kJ/mol):

isomer	relative enthalpy (kJ/mol)
N#C[C@H]1CCN[C@H](S(=O)(=O)N[C@@H]2CCC[C@H]3CCNC[C@@H]3C2)N1	0.0
C[C@H](CO)NNc1nc(N[C@]23CCC[C@@H]2CCCCSC3)no1	99.0